**Calculated deprotonation enthalpies of COC1(O)Cc2c(OC(F)(F)F)cnc(C)c2C1CCO (isolated molecules, 298.15 K, machine-learned potential, ±3 kJ/mol)**

| ion formed | atom | deprotonation enthalpy (kJ/mol) |
| --- | --- | --- |
| COC1([O-])Cc2c(OC(F)(F)F)cnc(C)c2C1CCO | O | 1421 |